Calculated geometry (isolated molecules, Å, at the energy minimum)

14
C4H7FN2
F -0.158 2.048 0.807
H -1.070 1.118 -0.720
H 1.036 0.068 -1.542
H 0.589 -0.329 1.455
C -0.584 -1.469 0.102
H 1.937 0.878 -0.266
N -2.614 -1.058 1.386
C 0.970 0.439 -0.517
C -0.085 1.516 -0.478
H 0.152 2.334 -1.156
H -0.679 -2.161 -0.718
C 0.669 -0.717 0.440
H 1.509 -1.412 0.434
N -1.672 -1.254 0.774
SMILES: [N-]=[N+]=CCCCF